## Computed vibrations of C=C[C@]1(C)c2ncncc2CC[C@@H]1CC(C)C, C15H22N2 (isolated molecules, harmonic)

Frequencies (harmonic, cm-1): 3, 39, 74, 84, 94, 126, 166, 207, 221, 238, 240, 253, 265, 283, 299, 320, 345, 397, 404, 422, 431, 446, 465, 490, 541, 590, 617, 630, 690, 713, 808, 818, 833, 843, 878, 899, 922, 931, 940, 947, 975, 976, 1002, 1005, 1022, 1036, 1050, 1061, 1101, 1107, 1139, 1144, 1153, 1161, 1190, 1203, 1211, 1226, 1233, 1262, 1280, 1295, 1309, 1322, 1339, 1346, 1360, 1378, 1386, 1395, 1406, 1407, 1409, 1422, 1437, 1453, 1475, 1484, 1487, 1493, 1498, 1499, 1502, 1510, 1513, 1519, 1599, 1624, 1682, 3006, 3018, 3019, 3025, 3025, 3030, 3038, 3041, 3067, 3071, 3095, 3096, 3102, 3109, 3112, 3119, 3141, 3149, 3149, 3151, 3186, 3236
Zero-point energy: 9.360 eV
Entropy at 298.15 K (vibrations below 60 cm^-1 counted as 60): 538.9 J/(mol K)
Rotational constants (GHz): 0.933, 0.295, 0.268